Conformers (computed, gas phase, atoms numbered as in the SMILES, hydrogens last, machine-learned potential, ±0.4 kJ/mol):

COCN[C@H](C(=O)O)c1ccncc1

conformer: shape | energy above the lowest (kJ/mol)
- 1: C1-O2-C3-N4 -175°; O2-C3-N4-C5 59°; C3-N4-C5-C6 -160°; N4-C5-C6-O7 7°; C5-C6-O8-H22 -178° | 0.0
- 2: C1-O2-C3-N4 68°; O2-C3-N4-C5 69°; C3-N4-C5-C6 174°; N4-C5-C6-O7 -31°; C5-C6-O8-H22 176° | 6.3
- 3: C1-O2-C3-N4 -68°; O2-C3-N4-C5 -74°; C3-N4-C5-C6 -68°; N4-C5-C6-O7 -24°; C5-C6-O8-H22 177° | 6.4
- 4: C1-O2-C3-N4 177°; O2-C3-N4-C5 -59°; C3-N4-C5-C6 -66°; N4-C5-C6-O7 142°; C5-C6-O8-H22 -176° | 10.5
- 5: C1-O2-C3-N4 71°; O2-C3-N4-C5 69°; C3-N4-C5-C6 -154°; N4-C5-C6-O7 -163°; C5-C6-O8-H22 -5°; hydrogen bond O8-H···N4 1.92 Å | 11.7

F[C@H](S)c1ccccc1

- 1: F1-C2-S3-H11 -84°; F1-C2-C4-C5 -158° | 0.0
- 2: F1-C2-S3-H11 69°; F1-C2-C4-C5 22° | 0.2

CC(C)[C@]12CCCO[C@@H]1[C@H]([Si](C)(C)C)CCC2

- 1: C1-C2-C4-C5 91°; C9-C10-Si11-C12 173° | 0.0
- 2: C1-C2-C4-C5 -56°; C9-C10-Si11-C12 45° | 3.2
- 3: C1-C2-C4-C5 -47°; C9-C10-Si11-C12 -45° | 3.4
- 4: C1-C2-C4-C5 -77°; C9-C10-Si11-C12 -68° | 11.4

C[C@H]1CCCNC[C@]1(CN(C)C1CCCCC1)NO

- 1: C7-C8-C9-N10 -71°; C8-C9-N10-C11 114°; C9-N10-C12-C13 162°; C7-C8-N18-O19 50°; C8-N18-O19-H50 43°; N10 on C12 equatorial; hydrogen bond O19-H···N10 1.85 Å | 0.0
- 2: C7-C8-C9-N10 -169°; C8-C9-N10-C11 102°; C9-N10-C12-C13 68°; C7-C8-N18-O19 58°; C8-N18-O19-H50 -133°; N10 on C12 equatorial | 4.6
- 3: C7-C8-C9-N10 139°; C8-C9-N10-C11 -150°; C9-N10-C12-C13 75°; C7-C8-N18-O19 -173°; C8-N18-O19-H50 -125°; N10 on C12 equatorial | 17.2
- 4: C7-C8-C9-N10 49°; C8-C9-N10-C11 98°; C9-N10-C12-C13 59°; C7-C8-N18-O19 54°; C8-N18-O19-H50 129° | 17.4
- 5: C7-C8-C9-N10 -64°; C8-C9-N10-C11 -98°; C9-N10-C12-C13 -63°; C7-C8-N18-O19 176°; C8-N18-O19-H50 123° | 17.9